Calculated bond dissociation enthalpies (isolated molecules, 298.15 K, machine-learned potential, ±2 kJ/mol)

CSCCCCCCl

{"bond": "C-H", "radicals_formed": "CSCC[CH]CCCl + [H]", "bond_dissociation_enthalpy_kj_per_mol": 413.0}
{"bond": "C-H", "radicals_formed": "CSCCC[CH]CCl + [H]", "bond_dissociation_enthalpy_kj_per_mol": 407.5}
{"bond": "C-H", "radicals_formed": "CSCCCC[CH]Cl + [H]", "bond_dissociation_enthalpy_kj_per_mol": 406.2}
{"bond": "C-H", "radicals_formed": "CSC[CH]CCCCl + [H]", "bond_dissociation_enthalpy_kj_per_mol": 404.5}
{"bond": "C-H", "radicals_formed": "[CH2]SCCCCCCl + [H]", "bond_dissociation_enthalpy_kj_per_mol": 391.3}
{"bond": "C-H", "radicals_formed": "CS[CH]CCCCCl + [H]", "bond_dissociation_enthalpy_kj_per_mol": 384.2}
{"bond": "C-C", "radicals_formed": "[CH2]CCSC + [CH2]CCl", "bond_dissociation_enthalpy_kj_per_mol": 370.9}
{"bond": "C-C", "radicals_formed": "[CH2]CCCSC + [CH2]Cl", "bond_dissociation_enthalpy_kj_per_mol": 369.7}
{"bond": "C-C", "radicals_formed": "[CH2]CSC + [CH2]CCCl", "bond_dissociation_enthalpy_kj_per_mol": 368.4}
{"bond": "C-Cl", "radicals_formed": "[CH2]CCCCSC + [Cl]", "bond_dissociation_enthalpy_kj_per_mol": 354.9}
{"bond": "C-C", "radicals_formed": "[CH2]SC + [CH2]CCCCl", "bond_dissociation_enthalpy_kj_per_mol": 338.8}
{"bond": "C-S", "radicals_formed": "[CH3] + [S]CCCCCCl", "bond_dissociation_enthalpy_kj_per_mol": 304.3}
{"bond": "C-S", "radicals_formed": "C[S] + [CH2]CCCCCl", "bond_dissociation_enthalpy_kj_per_mol": 302.9}

CC(=O)OCCC(=O)O

{"bond": "O-H", "radicals_formed": "CC(=O)OCCC([O])=O + [H]", "bond_dissociation_enthalpy_kj_per_mol": 459.8}
{"bond": "C-O", "radicals_formed": "CC(=O)OCC[C]=O + [OH]", "bond_dissociation_enthalpy_kj_per_mol": 459.1}
{"bond": "C-O", "radicals_formed": "C[C]=O + [O]CCC(=O)O", "bond_dissociation_enthalpy_kj_per_mol": 418.4}
{"bond": "C-H", "radicals_formed": "CC(=O)O[CH]CC(=O)O + [H]", "bond_dissociation_enthalpy_kj_per_mol": 413.2}
{"bond": "C-H", "radicals_formed": "[CH2]C(=O)OCCC(=O)O + [H]", "bond_dissociation_enthalpy_kj_per_mol": 412.3}
{"bond": "C-H", "radicals_formed": "CC(=O)OC[CH]C(=O)O + [H]", "bond_dissociation_enthalpy_kj_per_mol": 401.2}
{"bond": "C-C", "radicals_formed": "[CH3] + O=[C]OCCC(=O)O", "bond_dissociation_enthalpy_kj_per_mol": 396.7}
{"bond": "C-C", "radicals_formed": "[CH2]COC(C)=O + O=[C]O", "bond_dissociation_enthalpy_kj_per_mol": 390.6}
{"bond": "C-O", "radicals_formed": "CC([O])=O + [CH2]CC(=O)O", "bond_dissociation_enthalpy_kj_per_mol": 370.2}
{"bond": "C-C", "radicals_formed": "[CH2]OC(C)=O + [CH2]C(=O)O", "bond_dissociation_enthalpy_kj_per_mol": 357.6}

CCN1CCOC(S)C1

{"bond": "C-H", "radicals_formed": "[CH2]CN1CCOC(S)C1 + [H]", "bond_dissociation_enthalpy_kj_per_mol": 423.2}
{"bond": "C-H", "radicals_formed": "CCN1C[CH]OC(S)C1 + [H]", "bond_dissociation_enthalpy_kj_per_mol": 407.6}
{"bond": "C-H", "radicals_formed": "CCN1CCO[C](S)C1 + [H]", "bond_dissociation_enthalpy_kj_per_mol": 395.7}
{"bond": "C-H", "radicals_formed": "CCN1[CH]COC(S)C1 + [H]", "bond_dissociation_enthalpy_kj_per_mol": 391.6}
{"bond": "C-H", "radicals_formed": "C[CH]N1CCOC(S)C1 + [H]", "bond_dissociation_enthalpy_kj_per_mol": 390.7}
{"bond": "C-H", "radicals_formed": "CCN1[CH]C(S)OCC1 + [H]", "bond_dissociation_enthalpy_kj_per_mol": 384.2}
{"bond": "S-H", "radicals_formed": "CCN1CCOC([S])C1 + [H]", "bond_dissociation_enthalpy_kj_per_mol": 367.8}
{"bond": "C-C", "radicals_formed": "[CH3] + [CH2]N1CCOC(S)C1", "bond_dissociation_enthalpy_kj_per_mol": 345.2}
{"bond": "C-N", "radicals_formed": "[CH2]C + SC1C[N]CCO1", "bond_dissociation_enthalpy_kj_per_mol": 340.5}
{"bond": "C-S", "radicals_formed": "CCN1C[CH]OCC1 + [SH]", "bond_dissociation_enthalpy_kj_per_mol": 309.7}